## Computed conformers of OB(O)CCCl (isolated molecules, atoms numbered as in the SMILES, hydrogens last, ±0.1 kcal/mol)

conformer: shape, relative energy (kcal/mol)
- 1: H7-O1-B2-O3 176°; O1-B2-O3-H8 -2°; O1-B2-C4-C5 -30°; B2-C4-C5-Cl6 65°, 0.00
- 2: H7-O1-B2-O3 -177°; O1-B2-O3-H8 2°; O1-B2-C4-C5 -136°; B2-C4-C5-Cl6 64°, 1.35
- 3: H7-O1-B2-O3 0°; O1-B2-O3-H8 0°; O1-B2-C4-C5 -7°; B2-C4-C5-Cl6 179°, 3.82
- 4: H7-O1-B2-O3 0°; O1-B2-O3-H8 3°; O1-B2-C4-C5 -144°; B2-C4-C5-Cl6 64°, 3.84

12
OB(O)CCCl conformer 1, 0.00 kcal/mol
O 1.188 -0.308 1.406
B 0.946 -0.578 0.094
O 1.720 -1.513 -0.522
C -0.173 0.122 -0.780
C -1.418 0.597 -0.057
Cl -1.049 1.907 1.125
H 0.641 0.405 1.747
H 2.394 -1.856 0.068
H 0.275 0.969 -1.309
H -0.486 -0.579 -1.557
H -1.890 -0.193 0.519
H -2.148 1.027 -0.735

12
OB(O)CCCl conformer 2, 1.35 kcal/mol
O 1.048 -0.800 -1.793
B 0.091 -0.225 -1.008
O -1.211 -0.374 -1.374
C 0.395 0.640 0.278
C -0.509 0.284 1.442
Cl -0.208 -1.405 1.966
H 1.934 -0.690 -1.451
H -1.304 -0.920 -2.157
H 0.217 1.692 0.030
H 1.437 0.563 0.591
H -1.556 0.331 1.161
H -0.334 0.904 2.315

12
OB(O)CCCl conformer 3, 3.82 kcal/mol
O -1.049 1.136 0.776
B -0.875 0.379 -0.349
O -1.726 0.394 -1.417
C 0.373 -0.577 -0.422
C 1.335 -0.408 0.732
Cl 2.718 -1.545 0.608
H -1.827 1.695 0.782
H -2.482 0.976 -1.336
H 0.891 -0.421 -1.370
H 0.015 -1.609 -0.454
H 0.862 -0.608 1.688
H 1.765 0.588 0.761

12
OB(O)CCCl conformer 4, 3.84 kcal/mol
O -2.076 -0.064 -0.674
B -0.906 0.322 -0.088
O -0.830 1.099 1.033
C 0.448 -0.110 -0.765
C 1.544 -0.433 0.230
Cl 1.091 -1.858 1.223
H -2.874 0.246 -0.243
H -1.668 1.340 1.429
H 0.798 0.722 -1.386
H 0.288 -0.954 -1.436
H 1.705 0.381 0.929
H 2.481 -0.693 -0.252